Isomers, computed (gas phase, 298.15 K)

C17H22N2O3 (±1.3 kJ/mol):

isomer,ΔH relative to the lowest isomer listed (kJ/mol)
O=C(Nc1ccccc1)[C@H]1CC[C@@H]2CNC[C@H](C(=O)O)[C@@H]2C1,0
O=C(Nc1ccccc1)[C@H]1CC[C@H]2CNC[C@@H](C(=O)O)[C@H]2C1,1
O=C(Nc1ccccc1)[C@H]1CC[C@H]2CNC[C@H](C(=O)O)[C@H]2C1,8
O=C(Nc1ccccc1)[C@H]1CC[C@H]2CNC[C@H](C(=O)O)[C@@H]2C1,16

C5H8N2OS (±1.7 kJ/mol):

isomer,ΔH relative to the lowest isomer listed (kJ/mol)
CSc1nc(CO)c[nH]1,0
CSc1c[nH]c(CO)n1,2
CN(C)c1csc(O)n1,15
CSc1coc(CN)n1,36
CSc1cc(CO)n[nH]1,55
CC(C)Oc1nncs1,64
CN(C)c1coc(S)n1,69
COc1cc(SC)[nH]n1,84
C#C[C@H](N)C(=O)NCS,127
C#CNC(=S)NCCO,164
C#C[C@H]1NC[C@@](N)(O)S1,169
C[S@](=O)N1C=CNC=C1,175

C13H15N3O2 (±3 kJ/mol):

isomer,ΔH relative to the lowest isomer listed (kJ/mol)
COC(=O)c1ncccc1CCCc1c[nH]cn1,0
Cc1cc(C(=O)O[C@H]2CCNC2)cc2n[nH]cc12,30
c1ccc2c(NCC3COCOC3)ncnc2c1,34
C[C@H](c1ccc2nncnc2c1)C1COCOC1,161
COc1ccc(Oc2cnccn2)cc1N(C)C,165
C#C[C@H](OCC)C(C)(C)c1cnnc2ocnc12,320

C16H25N3O2 (±1.3 kJ/mol):

isomer,ΔH relative to the lowest isomer listed (kJ/mol)
CC(C)(CO)[C@H]1CCCCC[C@@H]1C(=O)Cc1cnnnc1,0
CC(C)(CO)[C@H]1CCCCC[C@H]1C(=O)Cc1cnnnc1,2

C9H17FO2S (±1 kJ/mol):

isomer,ΔH relative to the lowest isomer listed (kJ/mol)
CS(=O)(=O)[C@H]1CCCCCC[C@H]1F,0
CS(=O)(=O)[C@H]1CCCCCC[C@@H]1F,5

C11H14ClNS (±1 kJ/mol):

isomer,ΔH relative to the lowest isomer listed (kJ/mol)
CSCN(C)/C=C/c1ccc(Cl)cc1,0
CSCN(C)/C=C\c1ccc(Cl)cc1,18

C7H11Cl (±0.8 kJ/mol):

isomer,ΔH relative to the lowest isomer listed (kJ/mol)
C=CCC/C=C/CCl,0
C=CCC/C=C\CCl,5

C5H4F4O2 (±0.9 kJ/mol):

isomer,ΔH relative to the lowest isomer listed (kJ/mol)
O=C1O[C@H](C(F)(F)F)C[C@H]1F,0
O=C1O[C@H](C(F)(F)F)C[C@@H]1F,4